Vibrations, computed (isolated molecules, harmonic)

CS[C@H]1C[C@H]2CCC[C@@H]1C2, C9H16S

Frequencies (harmonic, cm-1): 78, 114, 162, 182, 243, 274, 326, 344, 387, 430, 447, 519, 674, 715, 742, 769, 808, 824, 874, 898, 905, 923, 953, 974, 977, 993, 1020, 1033, 1042, 1088, 1096, 1124, 1143, 1164, 1180, 1228, 1261, 1274, 1294, 1302, 1307, 1332, 1352, 1356, 1363, 1365, 1380, 1392, 1401, 1475, 1481, 1490, 1492, 1497, 1504, 1519, 3022, 3024, 3030, 3034, 3038, 3046, 3050, 3063, 3065, 3072, 3073, 3087, 3092, 3103, 3121, 3142
Zero-point energy: 619.4 kJ/mol
Entropy at 298.15 K (vibrations below 60 cm^-1 counted as 60): 399.1 J/(mol K)
Rotational constants (GHz): 2.034, 0.878, 0.843

CS[C@H]1C[C@@H]2CCC[C@H]1C2, C9H16S

Frequencies (harmonic, cm-1): 74, 107, 160, 179, 250, 259, 290, 330, 383, 426, 480, 531, 682, 723, 741, 782, 812, 845, 874, 897, 907, 910, 948, 970, 975, 987, 1005, 1036, 1069, 1072, 1085, 1121, 1134, 1168, 1180, 1224, 1257, 1260, 1287, 1300, 1306, 1331, 1349, 1355, 1358, 1368, 1376, 1388, 1397, 1476, 1485, 1490, 1490, 1494, 1502, 1515, 3021, 3022, 3034, 3038, 3043, 3044, 3047, 3065, 3066, 3073, 3077, 3083, 3094, 3096, 3122, 3142
Zero-point energy: 618.9 kJ/mol
Entropy at 298.15 K (vibrations below 60 cm^-1 counted as 60): 401.7 J/(mol K)
Rotational constants (GHz): 2.250, 0.813, 0.724

Cc1ccc([C@H]2C[C@H]3CCC[C@@H]2C3)cc1, C15H20

Frequencies (harmonic, cm-1): 13, 41, 59, 120, 141, 232, 261, 294, 315, 341, 351, 405, 415, 444, 455, 481, 520, 578, 650, 678, 721, 736, 766, 807, 810, 825, 837, 853, 880, 902, 911, 919, 957, 976, 984, 990, 1005, 1018, 1033, 1039, 1044, 1065, 1085, 1094, 1123, 1129, 1148, 1175, 1180, 1209, 1225, 1230, 1250, 1262, 1286, 1296, 1303, 1319, 1334, 1335, 1344, 1355, 1362, 1375, 1381, 1391, 1400, 1417, 1436, 1487, 1490, 1497, 1500, 1501, 1503, 1519, 1556, 1616, 1665, 3006, 3020, 3023, 3032, 3036, 3037, 3054, 3059, 3064, 3073, 3078, 3083, 3087, 3101, 3103, 3125, 3166, 3168, 3186, 3195
Zero-point energy: 827.5 kJ/mol
Entropy at 298.15 K (vibrations below 60 cm^-1 counted as 60): 467.6 J/(mol K)
Rotational constants (GHz): 1.481, 0.350, 0.340

FC(F)(F)[C@H]1C[C@H]2CCC[C@@H]1C2, C9H13F3

Frequencies (harmonic, cm-1): 58, 131, 151, 223, 266, 309, 323, 344, 407, 438, 460, 518, 546, 580, 692, 717, 730, 788, 812, 834, 880, 898, 913, 937, 973, 996, 1020, 1038, 1042, 1091, 1096, 1124, 1137, 1148, 1184, 1194, 1208, 1236, 1267, 1292, 1308, 1312, 1316, 1335, 1355, 1357, 1370, 1380, 1395, 1406, 1431, 1490, 1495, 1503, 1508, 1525, 3026, 3030, 3038, 3056, 3059, 3067, 3069, 3079, 3082, 3085, 3094, 3112, 3118
Zero-point energy: 558.7 kJ/mol
Entropy at 298.15 K (vibrations below 60 cm^-1 counted as 60): 404.5 J/(mol K)
Rotational constants (GHz): 1.656, 0.739, 0.707

FC(F)(F)[C@H]1C[C@@H]2CCC[C@H]1C2, C9H13F3

Frequencies (harmonic, cm-1): 68, 104, 157, 228, 248, 310, 316, 344, 412, 440, 478, 527, 540, 577, 678, 726, 736, 808, 822, 855, 879, 896, 915, 936, 958, 982, 1011, 1042, 1069, 1076, 1087, 1119, 1135, 1142, 1175, 1195, 1208, 1234, 1263, 1286, 1296, 1311, 1316, 1334, 1343, 1360, 1368, 1378, 1390, 1399, 1427, 1490, 1492, 1499, 1506, 1519, 3026, 3030, 3033, 3054, 3061, 3071, 3074, 3077, 3080, 3087, 3088, 3107, 3112
Zero-point energy: 558.1 kJ/mol
Entropy at 298.15 K (vibrations below 60 cm^-1 counted as 60): 405.5 J/(mol K)
Rotational constants (GHz): 1.808, 0.675, 0.634